Reaction thermochemistry, computed (gas phase, 298.15 K, ±0.6 kcal/mol)

reaction: type, heat of reaction (kcal/mol)
COC(N)C(=O)OCF + C -> CC(=O)OCF + COCN: exchange of groups with methane, 1.1
COC(N)C(=O)OCN + C -> CC(=O)OCN + COCN: exchange of groups with methane, 1.7
COC(N)C(=O)OCO + O -> COC(N)C(=O)O + OCO: hydrolysis of the C(=O)-O bond, 3.7
COC(N)C(=O)OCS + C -> CC(=O)OCS + COCN: exchange of groups with methane, 1.5
COCOC(=O)C(N)F + ClCl -> NC(F)C(=O)OCOCCl + Cl: chlorination of a saturated carbon, -30.3
COCOC(=O)C(N)N + C -> CC(N)N + COCOC=O: exchange of groups with methane, 7.7
COCOC(=O)C(N)S + C -> CC(N)S + COCOC=O: exchange of groups with methane, 6.5
CSC(N)C(=O)OCO + ClCl -> CSC(N)(Cl)C(=O)OCO + Cl: chlorination of a saturated carbon, -27.3